**Calculated conformers of N#CCNCc1ccccc1 (gas phase, atoms numbered as in the SMILES, hydrogens last, machine-learned potential, ±0.1 kcal/mol)**

| conformer | shape | relative energy (kcal/mol) |
| --- | --- | --- |
| 1 | C2-C3-N4-C5 57°; C3-N4-C5-C6 66°; N4-C5-C6-C7 -120° | 0.00 |
| 2 | C2-C3-N4-C5 58°; C3-N4-C5-C6 -176°; N4-C5-C6-C7 112° | 0.85 |
| 3 | C2-C3-N4-C5 -65°; C3-N4-C5-C6 -55°; N4-C5-C6-C7 -77° | 1.54 |
| 4 | C2-C3-N4-C5 -177°; C3-N4-C5-C6 -70°; N4-C5-C6-C7 134° | 2.05 |
| 5 | C2-C3-N4-C5 72°; C3-N4-C5-C6 177°; N4-C5-C6-C7 -116° | 2.38 |